Calculated positions (Å), displacements from the relaxed shape (Å), forces (eV/Å, ±0.009) and work on the way back, half of force times distance (eV), distorted molecules. Atoms in the order of the SMILES, hydrogens last

## C/C(S)=C/c1ccncc1

atom x y z dx dy dz Fx Fy Fz work
C1 -2.596 -1.590 0.977 -0.040 0.013 0.007 3.360 -1.475 0.437 0.075
C2 -1.593 -0.508 0.616 -0.043 0.033 -0.031 2.602 -1.136 -0.564 0.066
S3 -2.075 1.131 0.903 -0.009 0.016 -0.061 0.888 0.421 -0.224 -0.006
C4 -0.306 -0.842 0.146 0.038 0.008 0.008 -6.119 -3.716 1.989 0.123
C5 0.711 -0.090 -0.238 -0.035 -0.130 0.024 5.236 8.792 -0.720 0.672
C6 0.970 1.352 0.225 -0.025 0.059 -0.075 -0.887 -1.934 0.703 0.072
C7 2.074 2.113 -0.230 0.014 0.062 -0.057 -2.996 -2.786 1.004 0.136
N8 2.893 1.675 -1.121 0.005 0.015 0.022 2.023 -0.074 -2.900 0.027
C9 2.631 0.525 -1.748 -0.030 0.075 -0.083 0.574 -1.099 2.165 0.140
C10 1.668 -0.337 -1.202 0.040 0.045 0.060 -0.476 -3.964 -3.314 0.198
H11 -2.758 -1.581 2.047 0.058 -0.003 0.019 -0.409 0.111 0.136 0.011
H12 -3.452 -1.508 0.417 0.022 -0.059 0.017 -2.270 0.428 -1.013 0.046
H13 -2.171 -2.621 0.733 -0.009 -0.032 0.002 -0.347 1.376 0.289 0.020
H14 -3.272 0.743 1.185 0.077 -0.062 0.011 -1.484 -0.023 0.340 0.055
H15 -0.183 -1.918 -0.018 -0.015 -0.014 0.027 -0.098 0.244 0.019 0.001
H16 0.365 1.719 1.083 -0.036 0.044 -0.032 0.564 -0.079 -0.839 -0.002
H17 2.299 3.009 0.213 0.039 -0.014 -0.044 0.332 2.144 1.043 0.031
H18 3.412 0.064 -2.393 0.070 -0.070 0.052 -0.866 0.840 0.140 0.056
H19 1.557 -1.365 -1.783 0.054 -0.015 -0.055 0.373 1.927 1.308 0.040

Sum of the work: 1.762 eV. Energy above the relaxed shape: 1.777 eV

## Cc1ccc(CC[C@H](Br)[C@H]2CO2)cc1

atom x y z dx dy dz Fx Fy Fz work
C1 -3.851 -0.328 2.142 -0.058 0.006 0.149 3.578 -6.865 -11.871 1.009
C2 -2.598 0.454 1.278 0.012 0.190 -0.008 -3.151 -4.008 11.458 0.445
C3 -2.548 0.302 0.066 0.036 -0.072 0.170 -0.946 0.327 -14.556 1.266
C4 -1.483 0.913 -0.769 -0.004 0.012 -0.010 -0.145 -0.735 3.812 0.023
C5 -0.363 1.358 0.003 -0.001 0.020 0.048 0.029 -0.166 -5.254 0.128
C6 0.926 1.899 -0.805 0.076 0.034 -0.040 -5.594 -0.779 0.178 0.229
C7 1.698 0.853 -1.428 0.061 0.098 0.038 -1.887 -3.892 -2.358 0.293
C8 2.158 -0.313 -0.565 0.052 0.037 -0.022 -3.177 -1.361 0.697 0.115
Br9 3.420 0.366 0.629 0.007 0.037 -0.123 1.216 0.227 1.322 0.073
C10 2.724 -1.508 -1.323 -0.036 -0.032 -0.044 1.947 1.979 1.602 0.102
C11 2.566 -2.882 -0.825 -0.014 -0.027 0.018 4.074 -0.868 -4.049 0.053
O12 1.834 -2.315 -1.924 -0.007 0.020 0.034 -1.501 -1.356 -1.274 0.030
C13 -0.380 1.195 1.340 0.009 -0.037 -0.004 -6.556 -2.748 -2.617 -0.027
C14 -1.464 0.659 2.001 0.033 -0.046 0.002 1.267 2.300 2.455 0.030
H15 -3.714 -1.478 2.182 -0.063 -0.073 0.033 0.337 2.202 0.676 0.080
H16 -3.897 0.220 2.840 0.045 0.096 -0.129 -1.328 6.400 10.264 0.385
H17 -4.623 -0.226 1.428 0.081 -0.022 0.015 -1.374 0.368 -0.238 0.061
H18 -3.464 -0.130 -0.555 -0.022 -0.180 0.124 1.875 0.916 1.386 0.017
H19 -1.584 1.031 -1.824 -0.098 0.050 0.015 0.117 -0.178 -0.484 0.014
H20 1.480 2.309 -0.097 -0.022 -0.071 -0.039 2.484 2.704 2.885 0.180
H21 0.452 2.610 -1.503 -0.094 0.014 0.013 0.913 -0.099 0.106 0.043
H22 2.522 1.240 -1.945 0.025 0.062 0.044 1.240 0.554 -0.935 -0.012
H23 0.989 0.325 -2.171 -0.010 0.051 0.042 1.163 0.753 0.541 -0.025
H24 1.213 -0.736 0.041 -0.071 -0.006 -0.020 2.071 1.050 -1.118 0.065
H25 3.667 -1.243 -1.822 0.023 -0.027 0.031 -0.366 -0.306 -0.254 0.004
H26 3.389 -3.689 -1.179 0.065 -0.090 -0.081 -2.064 1.994 0.984 0.197
H27 2.030 -3.106 -0.011 0.042 -0.057 -0.052 -1.950 -0.668 2.911 0.098
H28 0.354 1.450 1.821 -0.113 -0.116 -0.096 7.867 2.584 5.168 0.842
H29 -1.444 0.678 3.131 0.052 0.039 0.052 -0.140 -0.332 -1.435 0.047

Sum of the work: 5.766 eV. Energy above the relaxed shape: 5.691 eV

## N#Cc1ccc(C(=O)CCO)cc1

atom x y z dx dy dz Fx Fy Fz work
N1 3.991 3.611 -1.988 0.012 0.143 0.097 -5.240 -6.526 2.535 0.375
C2 3.195 2.684 -1.587 -0.018 -0.059 0.021 9.748 11.012 -5.234 0.468
C3 2.273 1.953 -1.063 0.013 0.110 -0.041 -4.692 -5.949 3.094 0.421
C4 1.008 1.629 -1.771 -0.075 0.086 -0.064 6.839 1.121 5.784 0.393
C5 0.330 0.700 -1.233 0.167 0.026 -0.096 -6.281 -4.517 3.378 0.745
C6 0.471 0.126 0.113 0.060 0.020 0.001 -1.614 -0.764 -2.510 0.057
C7 -0.550 -0.909 0.685 0.008 -0.079 -0.079 1.995 1.232 5.835 0.271
O8 -0.320 -1.356 1.901 -0.002 -0.072 0.034 -0.502 1.459 -5.209 0.141
C9 -1.826 -1.164 0.009 0.005 0.026 -0.025 -0.159 -3.258 -0.053 0.042
C10 -2.707 -2.246 0.746 -0.022 -0.079 -0.075 3.317 3.303 3.731 0.307
O11 -3.059 -1.533 2.074 0.089 0.075 0.042 -1.990 -0.840 -2.276 0.168
C12 1.597 0.479 0.756 0.005 0.066 -0.035 1.196 -1.692 2.702 0.100
C13 2.590 1.220 0.139 0.073 -0.056 -0.091 -5.533 0.741 -3.888 0.046
H14 1.017 1.974 -2.646 0.120 -0.013 0.027 -1.112 2.789 -6.901 0.178
H15 -0.649 0.477 -1.674 0.097 0.031 -0.001 0.485 -0.320 -0.291 -0.019
H16 -1.476 -1.521 -0.942 0.096 0.086 0.001 -0.095 -0.692 -0.984 0.035
H17 -2.422 -0.350 -0.270 -0.026 -0.077 -0.117 -0.617 1.609 0.216 0.067
H18 -2.123 -3.098 1.070 -0.003 -0.014 0.064 0.085 -0.232 -0.495 0.014
H19 -3.559 -2.506 0.208 0.008 -0.080 -0.034 -1.603 -0.143 -0.396 -0.006
H20 -2.376 -1.438 2.736 -0.001 0.077 0.140 0.855 -0.641 -0.775 0.079
H21 1.773 0.046 1.789 0.007 0.082 0.031 -0.164 0.640 -1.350 -0.005
H22 3.295 1.547 0.703 -0.138 0.028 -0.045 5.084 1.668 3.088 0.397

Sum of the work: 4.275 eV. Energy above the relaxed shape: 4.403 eV

## COCC(OC)(OC)c1ccco1

atom x y z dx dy dz Fx Fy Fz work
C1 -1.288 0.916 -2.955 0.034 -0.039 0.021 -0.718 2.929 -1.786 0.088
O2 -0.689 0.990 -1.715 -0.004 0.009 0.004 0.878 -1.126 0.049 0.007
C3 -0.085 -0.274 -1.456 0.021 -0.013 -0.034 -0.870 0.861 1.246 0.036
C4 0.444 -0.207 -0.033 -0.029 0.009 -0.022 1.235 -0.161 0.475 0.024
O5 1.132 -1.432 0.081 -0.017 0.015 -0.010 0.262 -0.529 0.516 0.009
C6 1.672 -1.725 1.387 -0.006 -0.005 0.007 1.171 1.002 -1.062 0.010
O7 1.311 0.867 0.250 -0.010 -0.004 0.031 0.510 0.079 -1.374 0.024
C8 2.349 1.045 -0.765 0.012 -0.005 -0.010 -1.060 0.871 1.064 0.014
C9 -0.606 -0.068 1.000 -0.002 0.006 -0.019 -0.122 -0.949 -0.647 -0.003
C10 -0.829 0.831 1.954 0.028 -0.020 -0.021 -1.327 0.803 1.290 0.040
C11 -2.064 0.414 2.637 -0.023 0.006 -0.012 1.161 0.018 -0.392 0.011
C12 -2.390 -0.750 2.027 0.017 -0.002 -0.018 -1.222 -0.565 0.599 0.015
O13 -1.532 -1.083 1.028 0.008 -0.022 -0.016 -0.074 0.582 0.244 0.009
H14 -1.771 1.950 -3.124 -0.017 0.011 0.017 0.802 -1.527 0.034 0.015
H15 -0.584 0.720 -3.804 0.024 -0.016 -0.027 -0.288 0.127 0.720 0.014
H16 -2.093 0.215 -3.022 0.022 0.013 -0.022 -0.495 -0.807 0.206 0.013
H17 0.708 -0.544 -2.136 0.015 -0.036 -0.007 0.281 0.143 -0.383 -0.001
H18 -0.851 -1.048 -1.466 -0.004 0.016 -0.013 0.008 -0.183 -0.124 0.001
H19 2.280 -2.620 1.259 0.038 0.023 -0.026 -0.204 0.069 0.044 0.004
H20 2.330 -0.892 1.730 -0.008 0.026 0.019 -0.485 -0.561 -0.258 0.008
H21 0.903 -1.871 2.102 0.022 -0.018 -0.011 -0.778 -0.248 0.635 0.010
H22 3.024 1.776 -0.317 -0.001 -0.005 0.023 -0.072 -0.122 -0.265 0.003
H23 1.926 1.423 -1.700 0.006 -0.014 -0.015 0.000 0.068 0.220 0.002
H24 2.854 0.129 -0.941 -0.017 0.010 0.004 0.497 -0.850 -0.102 0.009
H25 -0.268 1.719 2.175 0.005 -0.014 0.015 0.126 -0.043 -0.186 0.001
H26 -2.550 0.895 3.484 -0.001 0.009 0.017 0.153 -0.268 -0.443 0.005
H27 -3.216 -1.445 2.228 0.001 -0.008 0.032 0.633 0.387 -0.318 0.006

Sum of the work: 0.371 eV. Energy above the relaxed shape: 0.380 eV

## C#CCCC(=O)OC(=O)CO

atom x y z dx dy dz Fx Fy Fz work
C1 -4.221 1.253 1.818 0.007 -0.010 -0.027 -1.204 0.066 1.281 0.022
C2 -3.302 1.282 1.037 0.046 0.008 0.015 -0.286 -0.020 -0.339 0.009
C3 -2.239 1.261 0.021 0.024 0.002 -0.024 -0.819 -2.229 1.721 0.033
C4 -1.138 0.300 0.495 -0.001 -0.032 0.006 1.127 2.985 -0.491 0.050
C5 -0.016 0.301 -0.512 0.006 0.004 0.000 0.047 -0.265 -0.390 0.000
O6 0.093 0.931 -1.525 0.032 0.003 -0.008 -0.247 -0.150 0.697 0.007
O7 0.898 -0.681 -0.147 -0.023 -0.025 -0.014 1.152 0.609 -0.454 0.018
C8 2.233 -0.497 -0.563 0.011 0.020 -0.020 -0.356 0.037 0.531 0.007
O9 2.775 0.549 -0.778 0.024 0.024 0.010 -0.580 -0.502 0.072 0.013
C10 2.918 -1.826 -0.578 0.006 0.025 0.016 -0.471 -0.571 -0.501 0.013
O11 4.266 -1.716 -0.841 -0.013 -0.015 0.005 0.639 -0.500 0.202 0.000
H12 -5.045 1.260 2.568 -0.034 -0.004 0.006 1.352 -0.027 -1.236 0.027
H13 -1.879 2.215 -0.099 -0.005 -0.052 -0.006 1.045 2.174 -0.352 0.058
H14 -2.636 0.936 -0.914 0.007 -0.001 0.010 -0.299 -0.258 -0.694 0.004
H15 -1.470 -0.671 0.605 0.026 0.016 -0.032 -0.764 -1.963 0.347 0.031
H16 -0.713 0.653 1.459 0.006 0.004 0.014 -0.278 -0.340 -0.517 0.005
H17 2.454 -2.432 -1.370 0.032 0.010 0.004 -0.218 0.094 0.196 0.003
H18 2.744 -2.340 0.366 -0.009 0.023 0.010 -0.060 0.069 0.097 -0.002
H19 4.442 -0.810 -1.055 0.021 -0.033 0.023 0.220 0.794 -0.172 0.013

Sum of the work: 0.310 eV. Energy above the relaxed shape: 0.305 eV